## Calculated electron affinities of radicals (gas phase, 298.15 K, ±0.5 kcal/mol)

radical,anion,electron affinity (kcal/mol)
FC(F)(F)C1CCO[N]1,FC(F)(F)C1CCO[N-]1,22.7
FC(F)(F)C1CCS[N]1,FC(F)(F)C1CCS[N-]1,28.9
FC(F)(F)C1C[N]C1,FC(F)(F)C1C[N-]C1,22.5
FC(F)(F)C1[N]CCN1,FC(F)(F)C1[N-]CCN1,34.5
FC(F)(F)N1CCC[N]1,FC(F)(F)N1CCC[N-]1,16.8
FC(F)(F)N1CC[N]C1,FC(F)(F)N1CC[N-]C1,31.0